**Calculated electron affinities of radicals (gas phase, 298.15 K, ±0.4 kcal/mol)**

radical,anion,electron affinity (kcal/mol)
C=CCC1CC1[S],C=CCC1CC1[S-],47.3
CC(=O)[C]1CC1S,CC(=O)[C-]1CC1S,49.5
CC(=O)C1CC1[S],CC(=O)C1CC1[S-],53.9